**Computed bonds broken and formed (gas phase, 298.15 K, bond dissociation enthalpies in kJ/mol, ±2 kJ/mol)**

CC(=O)Nc1cscc1NC(C)=O + F → CF + CC(=O)Nc1cscc1NC=O: ΔH 85 kJ/mol
  broken: C-C in CC(=O)Nc1cscc1NC(C)=O 378, F-H in F 570
  formed: C-F in CF 461, C-H in CC(=O)Nc1cscc1NC=O 402

CC(=O)Nc1cscc1S(C)(=O)=O + Cl → CC(=O)Nc1csc(Cl)c1S(C)(=O)=O + [H][H]: ΔH 91 kJ/mol
  broken: C-H in CC(=O)Nc1cscc1S(C)(=O)=O 501, Cl-H in Cl 431
  formed: C-Cl in CC(=O)Nc1csc(Cl)c1S(C)(=O)=O 406, H-H in [H][H] 435